# Calculated proton affinities of BCCOC (gas phase, 298.15 K, machine-learned potential, ±1.7 kJ/mol)

| ion formed | atom | proton affinity (kJ/mol) |
| --- | --- | --- |
| BCC[OH+]C | O | 816.6 |